## Bond lengths and angles, calculated (isolated molecules, atoms numbered as in the SMILES, hydrogens last)

### CC(=O)O/C(O)=C/C(=O)CCN

bond	length (Å)
C1-C2	1.496
C2=O3	1.194
C2-O4	1.377
O4-C5	1.357
C5-O6	1.307
C5=C7	1.363
C7-C8	1.440
C8=O9	1.245
C8-C10	1.508
C10-C11	1.516
C11-N12	1.461

angle	value (degrees)
C1-C2-O3	126.5
C1-C2-O4	108.5
O3-C2-O4	124.9
C2-O4-C5	124.4
O4-C5-O6	108.4
O4-C5-C7	128.0
O6-C5-C7	123.6
C5-C7-C8	118.0
C7-C8-O9	122.6
C7-C8-C10	117.3
O9-C8-C10	120.1
C8-C10-C11	113.5
C10-C11-N12	110.1

### CC(=O)O/C(O)=C/C(=O)CCc1ccccc1

bond	length (Å)
C1-C2	1.494
C2=O3	1.194
C2-O4	1.380
O4-C5	1.365
C5-O6	1.303
C5=C7	1.357
C7-C8	1.439
C8=O9	1.244
C8-C10	1.505
C10-C11	1.542
C11-C12	1.505
C12:C13	1.394
C13:C14	1.391
C14:C15	1.390
C15:C16	1.392
C16:C17	1.390
C17:C12	1.395

angle	value (degrees)
C1-C2-O3	127.4
C1-C2-O4	109.8
O3-C2-O4	122.7
C2-O4-C5	115.7
O4-C5-O6	113.8
O4-C5-C7	121.1
O6-C5-C7	125.0
C5-C7-C8	118.1
C7-C8-O9	121.7
C7-C8-C10	119.2
O9-C8-C10	119.1
C8-C10-C11	110.2
C10-C11-C12	112.2
C11-C12-C13	120.8

### CC(=O)O/C(O)=C\C(=O)COC(F)(F)F

bond	length (Å)
C1-C2	1.490
C2=O3	1.208
C2-O4	1.357
O4-C5	1.369
C5-O6	1.321
C5=C7	1.349
C7-C8	1.452
C8=O9	1.218
C8-C10	1.523
C10-O11	1.432
O11-C12	1.338
C12-F13	1.320
C12-F14	1.338
C12-F15	1.337

angle	value (degrees)
C1-C2-O3	125.9
C1-C2-O4	109.9
O3-C2-O4	124.3
C2-O4-C5	123.8
O4-C5-O6	118.8
O4-C5-C7	119.1
O6-C5-C7	122.0
C5-C7-C8	124.5
C7-C8-O9	126.7
C7-C8-C10	117.6
O9-C8-C10	115.7
C8-C10-O11	111.2
C10-O11-C12	115.0
O11-C12-F13	108.3

### CC(=O)O/C(O)=C\C(=O)C[S@](C)=O

bond	length (Å)
C1-C2	1.488
C2=O3	1.204
C2-O4	1.367
O4-C5	1.372
C5-O6	1.327
C5=C7	1.346
C7-C8	1.453
C8=O9	1.224
C8-C10	1.512
C10-S11	1.826
S11-C12	1.791
S11=O13	1.486

angle	value (degrees)
C1-C2-O3	126.1
C1-C2-O4	110.7
O3-C2-O4	123.2
C2-O4-C5	120.4
O4-C5-O6	117.2
O4-C5-C7	121.2
O6-C5-C7	121.4
C5-C7-C8	129.4
C7-C8-O9	119.7
C7-C8-C10	122.6
O9-C8-C10	117.6
C8-C10-S11	114.4
C10-S11-C12	98.2
C10-S11-O13	109.1

### CC(=O)O/C(O)=C\C(=O)Cc1ccc(F)cc1

bond	length (Å)
C1-C2	1.488
C2=O3	1.189
C2-O4	1.402
O4-C5	1.355
C5-O6	1.337
C5=C7	1.342
C7-C8	1.459
C8=O9	1.222
C8-C10	1.517
C10-C11	1.509
C11:C12	1.392
C12:C13	1.392
C13:C14	1.381
C14-F15	1.344
C14:C16	1.384
C16:C17	1.389
C17:C11	1.397

angle	value (degrees)
C1-C2-O3	128.4
C1-C2-O4	109.4
O3-C2-O4	122.1
C2-O4-C5	118.0
O4-C5-O6	112.8
O4-C5-C7	125.4
O6-C5-C7	121.7
C5-C7-C8	123.7
C7-C8-O9	124.1
C7-C8-C10	115.3
O9-C8-C10	120.6
C8-C10-C11	111.3
C10-C11-C12	121.2
C10-C11-C17	120.0